# Calculated geometry (isolated molecules, Å, at the energy minimum)

## CCc1cc(NC(=O)c2c(SC)ccnc2Cl)[nH]n1, C12H13ClN4OS

32
CCc1cc(NC(=O)c2c(SC)ccnc2Cl)[nH]n1 C12H13ClN4OS
H 1.68 -0.46 1.88
H -0.42 -0.35 -1.16
H -3.39 4.07 0.84
C -3.02 -0.90 -0.17
C -0.80 -0.16 0.83
C -4.26 1.34 0.66
H -3.98 3.62 2.46
C 4.84 -1.23 -1.17
H 5.10 -0.43 -1.88
H 2.06 -0.77 -2.27
H 5.83 -2.76 -2.34
C 1.38 -0.53 -0.19
S -1.99 2.39 1.86
C 2.27 -0.75 -1.22
H -2.53 4.61 2.29
C -4.90 0.34 -0.04
H 5.58 -1.21 -0.38
C -2.91 1.20 0.97
N -4.31 -0.79 -0.45
N 0.01 -0.28 -0.25
C -2.25 0.04 0.52
H 4.64 -3.38 -1.19
Cl -2.29 -2.39 -0.69
H -4.82 2.21 0.97
H -5.95 0.43 -0.28
N 3.38 -0.83 0.76
H 4.11 -2.61 -2.68
C 3.51 -0.93 -0.56
C 4.86 -2.57 -1.89
C -3.10 3.80 1.85
N 2.07 -0.58 0.96
O -0.39 -0.14 1.98

Rotational constants (GHz): 0.555, 0.167, 0.136

## CCc1cc(NC(C)=O)ccc1SC, C11H15NOS

29
CCc1cc(NC(C)=O)ccc1SC C11H15NOS
N -0.10 1.29 2.36
C 0.30 0.73 1.13
C -0.76 -2.96 -1.30
H 2.24 1.64 1.30
H 1.71 1.33 -3.68
C 1.59 1.02 0.70
H -1.45 -3.60 -1.85
H 0.21 0.42 -3.95
C -1.27 1.09 3.05
H -0.91 -3.13 -0.24
H -2.33 2.13 4.57
S 1.87 -0.92 -2.83
O -2.18 0.40 2.66
C -0.08 -0.58 -0.87
H 1.64 0.09 -4.95
H -0.85 -1.34 -2.72
H 0.58 1.88 2.80
C 2.05 0.51 -0.51
C -0.53 -0.07 0.35
C -1.00 -1.49 -1.65
H -1.53 -0.29 0.69
H -1.05 1.07 5.17
C -1.31 1.79 4.39
H -0.63 2.63 4.46
H 0.25 -3.25 -1.56
H -2.03 -1.22 -1.42
C 1.22 -0.29 -1.30
H 3.05 0.73 -0.84
C 1.29 0.37 -3.95

Rotational constants (GHz): 1.234, 0.313, 0.267

## CCc1cc(NCB(O)O)cnn1, C7H12BN3O2

25
CCc1cc(NCB(O)O)cnn1 C7H12BN3O2
C -0.85 -0.74 -1.35
N -1.17 0.55 0.68
H -5.00 2.20 2.31
C 3.29 -0.58 -1.11
H -2.86 2.74 3.16
H -1.91 -0.86 -1.51
O -4.62 1.64 1.63
N 1.24 -1.25 -2.18
H 3.47 -2.07 0.46
H -3.07 -0.33 0.53
O -2.43 2.19 2.50
C -0.35 -0.02 -0.25
H -2.86 1.09 -0.47
N -0.08 -1.32 -2.26
B -3.26 1.55 1.62
C 1.79 -0.57 -1.15
C 1.03 0.05 -0.17
C -2.60 0.66 0.51
H 4.91 -1.90 -0.56
H 1.52 0.59 0.64
H -0.75 1.17 1.35
H 3.47 -2.72 -1.18
H 3.64 0.25 -0.49
H 3.65 -0.42 -2.12
C 3.82 -1.90 -0.56

Rotational constants (GHz): 2.116, 0.311, 0.278

## CCc1cc(NCO)ccc1NC(=O)c1onc2cnccc12, C16H16N4O3

39
CCc1cc(NCO)ccc1NC(=O)c1onc2cnccc12 C16H16N4O3
H -2.81 1.68 1.87
C -1.46 1.01 0.30
H -2.50 -3.96 3.08
O 3.44 1.33 -0.39
C 3.38 2.26 -4.76
H -1.45 0.94 -0.79
C 2.56 1.61 -3.89
H -3.15 -0.79 1.44
H -0.31 -3.87 2.31
C -1.15 -0.36 0.85
H -3.47 -1.08 3.78
C 1.32 0.29 -1.01
H -3.64 1.05 0.44
H 3.12 2.34 -5.81
H -2.88 2.63 0.38
H 1.63 1.16 -4.20
N 4.51 2.04 -0.90
H 1.46 -2.48 1.30
C 4.23 2.17 -2.19
C 0.45 -2.11 1.34
H -4.57 -2.17 2.06
O 0.50 0.06 -1.88
C -2.77 1.62 0.78
C -0.55 -2.89 1.91
N 4.58 2.86 -4.43
H -4.76 -3.50 3.20
C -1.86 -2.43 1.94
H -0.64 1.68 0.57
C 5.00 2.82 -3.20
C 2.55 1.05 -1.35
H 2.03 0.09 0.88
N -2.86 -3.25 2.46
C 0.16 -0.86 0.82
C -4.11 -2.69 2.90
C 2.99 1.56 -2.54
H 5.94 3.30 -2.96
C -2.14 -1.16 1.41
N 1.23 -0.08 0.29
O -4.01 -1.84 4.02

Rotational constants (GHz): 0.802, 0.099, 0.095

## CCc1cc(NO)cc(C(=O)OC(=O)OC)c1, C11H13NO5

30
CCc1cc(NO)cc(C(=O)OC(=O)OC)c1 C11H13NO5
C -1.04 -2.44 2.32
C 1.08 -0.28 -0.74
H -2.71 -2.96 1.05
C -0.06 0.26 -0.16
N 2.66 -2.07 -0.97
C -0.75 -0.43 0.84
C -0.29 -1.66 1.28
H 3.32 -3.82 -0.71
C -0.33 5.65 -1.38
C -1.99 -3.46 1.70
O -1.59 2.09 -0.16
H 3.34 -1.36 -1.17
H 1.60 0.26 -1.51
O -0.84 3.59 -2.97
H -2.53 -4.01 2.47
C -0.60 1.58 -0.58
H -0.33 -2.95 2.98
H -1.41 5.67 -1.40
C 1.54 -1.52 -0.30
C 0.86 -2.20 0.70
H -1.43 -4.17 1.09
H 0.07 5.95 -2.34
H -1.64 0.02 1.27
O 0.12 4.32 -1.06
H -1.61 -1.74 2.95
C -0.26 3.41 -1.94
H 0.06 6.27 -0.59
H 1.24 -3.16 1.04
O 0.18 2.17 -1.54
O 3.33 -3.03 -0.16

Rotational constants (GHz): 0.781, 0.223, 0.184